## Enthalpies of homolysis (calculated, gas phase, 298.15 K, from a machine-learned potential, ±1.8 kJ/mol)

### C=CC[SiH2]OC[SiH3]

| bond | radicals formed | enthalpy of homolysis (kJ/mol) |
| --- | --- | --- |
| C-H | [CH]=CC[SiH2]OC[SiH3] + [H] | 465.6 |
| O-Si | C=CC[SiH2] + [O]C[SiH3] | 451.7 |
| C-H | C=[C]C[SiH2]OC[SiH3] + [H] | 445.6 |
| C-C | [CH]=C + [CH2][SiH2]OC[SiH3] | 413.7 |
| Si-H | C=CC[SiH]OC[SiH3] + [H] | 392.1 |
| Si-H | C=CC[SiH2]OC[SiH2] + [H] | 388.1 |
| C-H | C=CC[SiH2]O[CH][SiH3] + [H] | 379.3 |
| C-O | C=CC[SiH2][O] + [CH2][SiH3] | 372.1 |
| C-H | C=C[CH][SiH2]OC[SiH3] + [H] | 362.6 |
| C-Si | [CH2]O[SiH2]CC=C + [SiH3] | 330.6 |
| C-Si | [CH2]C=C + [SiH2]OC[SiH3] | 317.1 |

### C=CC[SiH2]OCc1ccc(C)cc1

| bond | radicals formed | enthalpy of homolysis (kJ/mol) |
| --- | --- | --- |
| O-Si | C=CC[SiH2] + Cc1ccc(C[O])cc1 | 488.1 |
| C-H | C=CC[SiH2]OCc1[c]cc(C)cc1 + [H] | 472.6 |
| C-H | C=CC[SiH2]OCc1c[c]c(C)cc1 + [H] | 470.7 |
| C-H | [CH]=CC[SiH2]OCc1ccc(C)cc1 + [H] | 466.0 |
| C-H | C=[C]C[SiH2]OCc1ccc(C)cc1 + [H] | 448.8 |
| C-C | C=CC[SiH2]OCc1cc[c]cc1 + [CH3] | 433.5 |
| C-C | [CH2]O[SiH2]CC=C + Cc1cc[c]cc1 | 422.6 |
| C-C | [CH]=C + [CH2][SiH2]OCc1ccc(C)cc1 | 416.2 |
| Si-H | C=CC[SiH]OCc1ccc(C)cc1 + [H] | 391.2 |
| C-H | [CH2]c1ccc(CO[SiH2]CC=C)cc1 + [H] | 374.6 |
| C-H | C=C[CH][SiH2]OCc1ccc(C)cc1 + [H] | 358.0 |
| C-H | C=CC[SiH2]O[CH]c1ccc(C)cc1 + [H] | 353.7 |
| C-O | C=CC[SiH2][O] + [CH2]c1ccc(C)cc1 | 352.6 |
| C-Si | [CH2]C=C + Cc1ccc(CO[SiH2])cc1 | 321.1 |

### C=C[SiH2]OC

| bond | radicals formed | enthalpy of homolysis (kJ/mol) |
| --- | --- | --- |
| O-Si | C=C[SiH2] + C[O] | 472.4 |
| C-H | [CH]=C[SiH2]OC + [H] | 449.2 |
| C-H | C=[C][SiH2]OC + [H] | 428.0 |
| C-Si | [CH]=C + CO[SiH2] | 417.1 |
| C-H | [CH2]O[SiH2]C=C + [H] | 404.5 |
| C-O | C=C[SiH2][O] + [CH3] | 392.0 |
| Si-H | C=C[SiH]OC + [H] | 386.8 |

### C=C[SiH2]OCB(O)O

| bond | radicals formed | enthalpy of homolysis (kJ/mol) |
| --- | --- | --- |
| B-O | C=C[SiH2]OC[B]O + [OH] | 632.0 |
| O-H | C=C[SiH2]OCB([O])O + [H] | 487.9 |
| O-Si | C=C[SiH2] + [O]CB(O)O | 465.7 |
| C-H | [CH]=C[SiH2]OCB(O)O + [H] | 449.9 |
| C-H | C=[C][SiH2]OCB(O)O + [H] | 428.2 |
| C-B | [CH2]O[SiH2]C=C + O[B]O | 423.0 |
| C-Si | [CH]=C + OB(O)CO[SiH2] | 418.4 |
| Si-H | C=C[SiH]OCB(O)O + [H] | 388.6 |
| C-O | C=C[SiH2][O] + [CH2]B(O)O | 383.0 |
| C-H | C=C[SiH2]O[CH]B(O)O + [H] | 374.1 |

### C=C[SiH2]OCCl

| bond | radicals formed | enthalpy of homolysis (kJ/mol) |
| --- | --- | --- |
| O-Si | C=C[SiH2] + [O]CCl | 468.6 |
| C-H | [CH]=C[SiH2]OCCl + [H] | 451.7 |
| C-H | C=[C][SiH2]OCCl + [H] | 429.5 |
| C-Si | [CH]=C + [SiH2]OCCl | 417.3 |
| C-H | C=C[SiH2]O[CH]Cl + [H] | 398.9 |
| C-O | C=C[SiH2][O] + [CH2]Cl | 397.8 |
| Si-H | C=C[SiH]OCCl + [H] | 386.7 |
| C-Cl | [CH2]O[SiH2]C=C + [Cl] | 345.3 |

### CC#C[SiH2]OC

| bond | radicals formed | enthalpy of homolysis (kJ/mol) |
| --- | --- | --- |
| C-Si | [C]#CC + CO[SiH2] | 549.9 |
| C-C | [CH3] + [C]#C[SiH2]OC | 523.0 |
| O-Si | CC#C[SiH2] + C[O] | 475.0 |
| C-H | [CH2]O[SiH2]C#CC + [H] | 405.5 |
| C-O | CC#C[SiH2][O] + [CH3] | 395.2 |
| Si-H | CC#C[SiH]OC + [H] | 388.3 |
| C-H | [CH2]C#C[SiH2]OC + [H] | 379.3 |